Isomers of C15H25NS2, calculated (gas phase, 298.15 K, from a machine-learned potential, ±1.2 kJ/mol)

isomer	relative enthalpy (kJ/mol)
C#C[C@@]1(S[C@@H]2CCCCCSC2)CCCCNC1	4
C#C[C@@]1(S[C@H]2CCCCCSC2)CCCCNC1	0